Conformers (computed, isolated molecules, atoms numbered as in the SMILES, hydrogens last, from a machine-learned potential, ±0.1 kcal/mol)

O=C(O)CCNC(=O)CS

| conformer | shape | energy above the lowest (kcal/mol) |
| --- | --- | --- |
| 1 | O1-C2-O3-H11 0°; O1-C2-C4-C5 -4°; C2-C4-C5-N6 -64°; C4-C5-N6-C7 -84°; C5-N6-C7-O8 -4° | 0.00 |
| 2 | O1-C2-O3-H11 -1°; O1-C2-C4-C5 1°; C2-C4-C5-N6 63°; C4-C5-N6-C7 78°; C5-N6-C7-O8 12° | 0.43 |
| 3 | O1-C2-O3-H11 0°; O1-C2-C4-C5 -1°; C2-C4-C5-N6 64°; C4-C5-N6-C7 85°; C5-N6-C7-O8 4° | 1.01 |
| 4 | O1-C2-O3-H11 -5°; O1-C2-C4-C5 87°; C2-C4-C5-N6 -56°; C4-C5-N6-C7 89°; C5-N6-C7-O8 15° | 1.12 |
| 5 | O1-C2-O3-H11 0°; O1-C2-C4-C5 -86°; C2-C4-C5-N6 58°; C4-C5-N6-C7 69°; C5-N6-C7-O8 13° | 1.21 |

COc1ccc(/C=C/CCC(=O)O)cc1

| conformer | shape | energy above the lowest (kcal/mol) |
| --- | --- | --- |
| 1 | C1-O2-C3-C4 0°; C5-C6-C7-C8 -180°; C7-C8-C9-C10 116°; C8-C9-C10-C11 67°; C9-C10-C11-O12 9° | 0.00 |
| 2 | C1-O2-C3-C4 179°; C5-C6-C7-C8 -4°; C7-C8-C9-C10 114°; C8-C9-C10-C11 67°; C9-C10-C11-O12 11° | 0.00 |
| 3 | C1-O2-C3-C4 180°; C5-C6-C7-C8 179°; C7-C8-C9-C10 112°; C8-C9-C10-C11 67°; C9-C10-C11-O12 9° | 0.17 |
| 4 | C1-O2-C3-C4 0°; C5-C6-C7-C8 180°; C7-C8-C9-C10 118°; C8-C9-C10-C11 177°; C9-C10-C11-O12 -4° | 0.36 |
| 5 | C1-O2-C3-C4 -180°; C5-C6-C7-C8 162°; C7-C8-C9-C10 107°; C8-C9-C10-C11 -70°; C9-C10-C11-O12 -30° | 0.45 |

COc1ccc(/C=C\CCC(=O)O)cc1

| conformer | shape | energy above the lowest (kcal/mol) |
| --- | --- | --- |
| 1 | C1-O2-C3-C4 1°; C5-C6-C7-C8 141°; C7-C8-C9-C10 109°; C8-C9-C10-C11 67°; C9-C10-C11-O12 12° | 0.00 |
| 2 | C1-O2-C3-C4 0°; C5-C6-C7-C8 46°; C7-C8-C9-C10 -132°; C8-C9-C10-C11 69°; C9-C10-C11-O12 36° | 0.00 |
| 3 | C1-O2-C3-C4 -179°; C5-C6-C7-C8 140°; C7-C8-C9-C10 108°; C8-C9-C10-C11 67°; C9-C10-C11-O12 12° | 0.00 |
| 4 | C1-O2-C3-C4 180°; C5-C6-C7-C8 -143°; C7-C8-C9-C10 -108°; C8-C9-C10-C11 -177°; C9-C10-C11-O12 1° | 0.21 |
| 5 | C1-O2-C3-C4 1°; C5-C6-C7-C8 -39°; C7-C8-C9-C10 108°; C8-C9-C10-C11 178°; C9-C10-C11-O12 -4° | 0.22 |

C=C[C@@H](CF)[S@](C)=O

| conformer | shape | energy above the lowest (kcal/mol) |
| --- | --- | --- |
| 1 | C1-C2-C3-C4 146°; C2-C3-C4-F5 46°; C2-C3-S6-C7 -58° | 0.00 |
| 2 | C1-C2-C3-C4 118°; C2-C3-C4-F5 -176°; C2-C3-S6-C7 62° | 0.40 |
| 3 | C1-C2-C3-C4 3°; C2-C3-C4-F5 -73°; C2-C3-S6-C7 -70° | 2.00 |
| 4 | C1-C2-C3-C4 126°; C2-C3-C4-F5 -176°; C2-C3-S6-C7 160° | 2.51 |
| 5 | C1-C2-C3-C4 122°; C2-C3-C4-F5 56°; C2-C3-S6-C7 73° | 3.13 |

C=CN(C(=O)N[C@@H]1CNC[C@@H](S)C1)[C@@]1(CCO)CCCC[C@H]1C

| conformer | shape | energy above the lowest (kcal/mol) |
| --- | --- | --- |
| 1 | C1-C2-N3-C4 121°; C2-N3-C4-O5 173°; N3-C4-N6-C7 -163°; C4-N6-C7-C8 -172°; C10-C11-S12-H35 78°; N6 on C7 axial; S12 on C11 equatorial; N3 on C14 equatorial; C15 on C14 axial; C23 on C22 axial | 0.00 |
| 2 | C1-C2-N3-C4 19°; C2-N3-C4-O5 -151°; N3-C4-N6-C7 160°; C4-N6-C7-C8 -71°; C10-C11-S12-H35 66° | 0.58 |
| 3 | C1-C2-N3-C4 177°; C2-N3-C4-O5 128°; N3-C4-N6-C7 -179°; C4-N6-C7-C8 -77°; C10-C11-S12-H35 -60°; N6 on C7 axial; S12 on C11 equatorial; N3 on C14 equatorial; C15 on C14 axial; C23 on C22 axial | 1.54 |
| 4 | C1-C2-N3-C4 174°; C2-N3-C4-O5 47°; N3-C4-N6-C7 -172°; C4-N6-C7-C8 -168°; C10-C11-S12-H35 -178°; hydrogen bond N6-H···O17 1.98 Å | 4.58 |
| 5 | C1-C2-N3-C4 -172°; C2-N3-C4-O5 130°; N3-C4-N6-C7 -178°; C4-N6-C7-C8 -79°; C10-C11-S12-H35 42° | 6.92 |

C=CN(C(=O)N[C@@H]1CNC[C@@H](S)C1)[C@]1(CCO)CCCC[C@@H]1C

| conformer | shape | energy above the lowest (kcal/mol) |
| --- | --- | --- |
| 1 | C1-C2-N3-C4 -87°; C2-N3-C4-O5 -174°; N3-C4-N6-C7 165°; C4-N6-C7-C8 -82°; C10-C11-S12-H35 179° | 0.00 |
| 2 | C1-C2-N3-C4 -178°; C2-N3-C4-O5 -49°; N3-C4-N6-C7 -177°; C4-N6-C7-C8 -73°; C10-C11-S12-H35 -60°; N6 on C7 axial; S12 on C11 equatorial; N3 on C14 equatorial; C15 on C14 axial; C23 on C22 axial | 0.49 |
| 3 | C1-C2-N3-C4 106°; C2-N3-C4-O5 167°; N3-C4-N6-C7 -170°; C4-N6-C7-C8 -160°; C10-C11-S12-H35 80° | 1.34 |
| 4 | C1-C2-N3-C4 37°; C2-N3-C4-O5 -161°; N3-C4-N6-C7 179°; C4-N6-C7-C8 -80°; C10-C11-S12-H35 -67° | 1.81 |